**Conformers (computed, gas phase, atoms numbered as in the SMILES, hydrogens last, ±0.1 kcal/mol)**

**CC(=O)[C@H](C[C@H]1CCOCO1)[P@](C)[C@H]1CCS[C@@H](S(C)(=O)=O)C1**

| conformer | shape | energy above the lowest (kcal/mol) |
| --- | --- | --- |
| 1 | C1-C2-C4-C5 -151°; C2-C4-C5-C6 84°; C4-C5-C6-C7 -59°; C2-C4-P12-C13 -170°; C4-P12-C14-C15 -69°; C5 on C6 equatorial; P12 on C14 equatorial; S19 on C18 equatorial | 0.00 |
| 2 | C1-C2-C4-C5 -131°; C2-C4-C5-C6 63°; C4-C5-C6-C7 63°; C2-C4-P12-C13 -62°; C4-P12-C14-C15 -99°; C5 on C6 equatorial; P12 on C14 equatorial; S19 on C18 equatorial | 1.44 |
| 3 | C1-C2-C4-C5 -135°; C2-C4-C5-C6 170°; C4-C5-C6-C7 179°; C2-C4-P12-C13 -6°; C4-P12-C14-C15 -74°; C5 on C6 equatorial; P12 on C14 equatorial; S19 on C18 equatorial | 1.86 |
| 4 | C1-C2-C4-C5 -128°; C2-C4-C5-C6 89°; C4-C5-C6-C7 -177°; C2-C4-P12-C13 -44°; C4-P12-C14-C15 177° | 1.88 |
| 5 | C1-C2-C4-C5 -102°; C2-C4-C5-C6 161°; C4-C5-C6-C7 179°; C2-C4-P12-C13 42°; C4-P12-C14-C15 -81°; C5 on C6 equatorial; P12 on C14 equatorial; S19 on C18 equatorial | 2.54 |

**CC(=O)[C@H](C[C@@H]1CCOCO1)[P@](C)[C@H]1CCS[C@@H](S(C)(=O)=O)C1**

| conformer | shape | energy above the lowest (kcal/mol) |
| --- | --- | --- |
| 1 | C1-C2-C4-C5 -159°; C2-C4-C5-C6 70°; C4-C5-C6-C7 -179°; C2-C4-P12-C13 -167°; C4-P12-C14-C15 171° | 0.00 |
| 2 | C1-C2-C4-C5 -49°; C2-C4-C5-C6 -71°; C4-C5-C6-C7 -172°; C2-C4-P12-C13 -75°; C4-P12-C14-C15 154° | 2.76 |
| 3 | C1-C2-C4-C5 -133°; C2-C4-C5-C6 68°; C4-C5-C6-C7 174°; C2-C4-P12-C13 -57°; C4-P12-C14-C15 64° | 5.09 |
| 4 | C1-C2-C4-C5 50°; C2-C4-C5-C6 107°; C4-C5-C6-C7 176°; C2-C4-P12-C13 -61°; C4-P12-C14-C15 133° | 5.54 |
| 5 | C1-C2-C4-C5 -140°; C2-C4-C5-C6 81°; C4-C5-C6-C7 -66°; C2-C4-P12-C13 59°; C4-P12-C14-C15 77° | 5.64 |

**CC(=O)[C@H](CC[C@H]1CC[C@H](F)CO1)c1ncnc(OC(F)(F)F)n1**

| conformer | shape | energy above the lowest (kcal/mol) |
| --- | --- | --- |
| 1 | C1-C2-C4-C5 39°; C2-C4-C5-C6 173°; C4-C5-C6-C7 -178°; C5-C6-C7-C8 179°; C2-C4-C14-N15 -121°; C6 on C7 equatorial; F11 on C10 equatorial | 0.00 |
| 2 | C1-C2-C4-C5 -137°; C2-C4-C5-C6 70°; C4-C5-C6-C7 -176°; C5-C6-C7-C8 -59°; C2-C4-C14-N15 -72°; C6 on C7 equatorial; F11 on C10 equatorial | 0.72 |
| 3 | C1-C2-C4-C5 171°; C2-C4-C5-C6 178°; C4-C5-C6-C7 -55°; C5-C6-C7-C8 -170°; C2-C4-C14-N15 58°; C6 on C7 axial; F11 on C10 axial | 0.93 |
| 4 | C1-C2-C4-C5 33°; C2-C4-C5-C6 64°; C4-C5-C6-C7 56°; C5-C6-C7-C8 162°; C2-C4-C14-N15 56°; C6 on C7 equatorial; F11 on C10 equatorial | 1.37 |